Geometry and vibrations of O=[N+]([O-])C/C=C\CBr, C4H6BrNO2, computed (isolated molecules, Å, at the energy minimum)

14
O=[N+]([O-])C/C=C\CBr C4H6BrNO2
H 0.556 0.627 -2.567
H -1.522 1.114 1.025
C -0.315 1.143 -0.683
H 1.055 -0.557 0.910
Br 2.373 1.755 -1.324
O -1.560 -2.104 1.636
H -0.857 1.985 -1.094
C -0.677 0.674 0.514
C 0.796 0.608 -1.510
N -0.657 -1.744 0.899
H -0.044 -0.335 2.300
H 1.108 -0.389 -1.226
O -0.279 -2.331 -0.102
C 0.023 -0.444 1.223

Vibrational wavenumbers, cm⁻¹: 22, 35, 48, 132, 264, 270, 438, 481, 539, 609, 648, 743, 825, 889, 935, 967, 1001, 1016, 1089, 1180, 1236, 1238, 1281, 1342, 1398, 1434, 1487, 1518, 1615, 1702, 3116, 3123, 3173, 3184, 3192, 3202
Zero-point energy: 271 kJ/mol
Entropy at 298.15 K (vibrations below 60 cm^-1 counted as 60): 399.1 J/(mol K)
Rotational constants (GHz): 3.940, 0.510, 0.491